Reaction enthalpies from bond strengths (calculated, isolated molecules, 298.15 K, bond dissociation enthalpies in kcal/mol, from a machine-learned potential, ±0.5 kcal/mol)

C1CCCNCC1 + BrBr (bromine) → BrC1CCCCCN1 + Br (hydrogen bromide): ΔH -19.0 kcal/mol
  broken: C-H in C1CCCNCC1 89.5, Br-Br in BrBr (bromine) 46.0
  formed: C-Br in BrC1CCCCCN1 67.3, H-Br in Br (hydrogen bromide) 87.2